# Computed conformers (isolated molecules, atoms numbered as in the SMILES, hydrogens last, ±0.1 kcal/mol)

## O=C1C[C@H](C2CC2)CN1O

conformer	shape	energy above the lowest (kcal/mol)
1	C3-C4-C5-C6 87°; C8-N9-O10-H21 -150°; hydrogen bond O10-H···O1 2.06 Å	0.00
2	C3-C4-C5-C6 87°; C8-N9-O10-H21 151°; hydrogen bond O10-H···O1 2.06 Å	0.28
3	C3-C4-C5-C6 -146°; C8-N9-O10-H21 -151°; hydrogen bond O10-H···O1 2.06 Å	1.15
4	C3-C4-C5-C6 -89°; C8-N9-O10-H21 153°; hydrogen bond O10-H···O1 2.07 Å	1.51

## CC(=O)N[C@H]1[C@H](/N=C\c2ccc(S)cn2)C[C@H]1S

conformer	shape	energy above the lowest (kcal/mol)
1	C1-C2-N4-C5 -175°; C2-N4-C5-C6 172°; C5-C6-N7-C8 103°; N7-C8-C9-C10 151°; C11-C12-S13-H28 -177°; hydrogen bond N4-H···N15 2.11 Å	0.00
2	C1-C2-N4-C5 -179°; C2-N4-C5-C6 92°; C5-C6-N7-C8 82°; N7-C8-C9-C10 -157°; C11-C12-S13-H28 -173°	0.08
3	C1-C2-N4-C5 176°; C2-N4-C5-C6 -180°; C5-C6-N7-C8 175°; N7-C8-C9-C10 -176°; C11-C12-S13-H28 1°	1.52
4	C1-C2-N4-C5 173°; C2-N4-C5-C6 171°; C5-C6-N7-C8 173°; N7-C8-C9-C10 -172°; C11-C12-S13-H28 180°	2.28
5	C1-C2-N4-C5 176°; C2-N4-C5-C6 74°; C5-C6-N7-C8 163°; N7-C8-C9-C10 -156°; C11-C12-S13-H28 -1°	2.49

## CC(=O)N[C@H]1[C@@H](S)C[C@H]1/N=C/c1ccc(S)cn1

conformer	shape	energy above the lowest (kcal/mol)
1	C1-C2-N4-C5 170°; C2-N4-C5-C6 -173°; C5-C6-S7-H25 59°; C8-C9-N10-C11 -159°; N10-C11-C12-C13 -5°	0.00
2	C1-C2-N4-C5 -168°; C2-N4-C5-C6 84°; C5-C6-S7-H25 57°; C8-C9-N10-C11 -129°; N10-C11-C12-C13 -1°	0.88
3	C1-C2-N4-C5 179°; C2-N4-C5-C6 85°; C5-C6-S7-H25 -63°; C8-C9-N10-C11 -121°; N10-C11-C12-C13 -2°	0.94
4	C1-C2-N4-C5 -179°; C2-N4-C5-C6 85°; C5-C6-S7-H25 -64°; C8-C9-N10-C11 -121°; N10-C11-C12-C13 -3°	1.29
5	C1-C2-N4-C5 170°; C2-N4-C5-C6 -168°; C5-C6-S7-H25 57°; C8-C9-N10-C11 -152°; N10-C11-C12-C13 -174°	1.91

## SC=C=CCS

conformer	shape	energy above the lowest (kcal/mol)
1	H7-S1-C2-C3 1°; C3-C4-C5-S6 117°; C4-C5-S6-H12 -59°	0.00
2	H7-S1-C2-C3 2°; C3-C4-C5-S6 -117°; C4-C5-S6-H12 59°	0.00
3	H7-S1-C2-C3 -177°; C3-C4-C5-S6 118°; C4-C5-S6-H12 -58°	0.50
4	H7-S1-C2-C3 0°; C3-C4-C5-S6 -113°; C4-C5-S6-H12 -67°	1.00
5	H7-S1-C2-C3 2°; C3-C4-C5-S6 115°; C4-C5-S6-H12 164°	1.24

## C[C@]1(S(N)(=O)=O)C[C@@H](N)N[C@H]1O[C@H](Cl)S(=O)(=O)CN

conformer	shape	energy above the lowest (kcal/mol)
1	C1-C2-S3-N4 -170°; C2-S3-N4-H23 131°; C7-C8-N9-H28 34°; N10-C11-O12-C13 -47°; C11-O12-C13-Cl14 -67°; hydrogen bond N4-H···N19 2.12 Å; hydrogen bond N19-H···O5 2.17 Å	0.00
2	C1-C2-S3-N4 167°; C2-S3-N4-H23 49°; C7-C8-N9-H28 174°; N10-C11-O12-C13 -48°; C11-O12-C13-Cl14 -74°; hydrogen bond N4-H···N9 2.01 Å; hydrogen bond N4-H···O16 2.07 Å	2.32
3	C1-C2-S3-N4 -178°; C2-S3-N4-H23 139°; C7-C8-N9-H28 34°; N10-C11-O12-C13 -90°; C11-O12-C13-Cl14 -77°; hydrogen bond N19-H···N9 2.26 Å	2.83
4	C1-C2-S3-N4 56°; C2-S3-N4-H23 91°; C7-C8-N9-H28 64°; N10-C11-O12-C13 -98°; C11-O12-C13-Cl14 35°; hydrogen bond N4-H···O16 1.94 Å	5.40
5	C1-C2-S3-N4 81°; C2-S3-N4-H23 -127°; C7-C8-N9-H28 -70°; N10-C11-O12-C13 -97°; C11-O12-C13-Cl14 -141°; hydrogen bond N10-H···O16 2.23 Å	7.33

## C[C@]1(S(N)(=O)=O)C[C@@H](N)N[C@H]1O[C@@H](Cl)S(=O)(=O)CN

conformer	shape	energy above the lowest (kcal/mol)
1	C1-C2-S3-N4 -170°; C2-S3-N4-H23 -100°; C7-C8-N9-H28 39°; N10-C11-O12-C13 -128°; C11-O12-C13-Cl14 65°; hydrogen bond N4-H···O17 1.93 Å	0.00
2	C1-C2-S3-N4 -168°; C2-S3-N4-H23 -87°; C7-C8-N9-H28 -176°; N10-C11-O12-C13 -45°; C11-O12-C13-Cl14 157°; hydrogen bond N19-H···O5 2.12 Å	1.41
3	C1-C2-S3-N4 -169°; C2-S3-N4-H23 140°; C7-C8-N9-H28 57°; N10-C11-O12-C13 -62°; C11-O12-C13-Cl14 105°; hydrogen bond N4-H···O16 2.07 Å; hydrogen bond N19-H···O6 2.06 Å	4.76
4	C1-C2-S3-N4 -168°; C2-S3-N4-H23 138°; C7-C8-N9-H28 -72°; N10-C11-O12-C13 -57°; C11-O12-C13-Cl14 -46°; hydrogen bond N9-H···O17 2.16 Å; hydrogen bond N19-H···N9 2.13 Å	4.97
5	C1-C2-S3-N4 78°; C2-S3-N4-H23 -136°; C7-C8-N9-H28 45°; N10-C11-O12-C13 -47°; C11-O12-C13-Cl14 -49°; hydrogen bond N9-H···O17 2.16 Å	6.08